Bonds broken and formed, computed (gas phase, 298.15 K, bond dissociation enthalpies in kcal/mol, from a machine-learned potential, ±0.5 kcal/mol):

CCCC=CNC(C)=O + hydrogen, [H][H] → CCCC=CN + acetaldehyde, CC=O; broken N-C in CCCC=CNC(C)=O 81.1, H-H in hydrogen, [H][H] 104.1; formed N-H in CCCC=CN 86.2, C-H in acetaldehyde, CC=O 89.1; ΔH 185.2 - 175.3 = 9.9 kcal/mol